## Calculated enthalpies of isomers (isolated molecules, 298.15 K)

### C8H15NO2 (±0.9 kJ/mol)

isomer: ΔH relative to the lowest isomer listed (kJ/mol)
- CC(=O)N[C@@H]1CCC[C@H]1CO: 0
- CC(=O)N[C@@H]1CCC[C@@H]1CO: 20

### C7H11NO (±0.8 kJ/mol)

- N#CC[C@@H]1CC[C@H]1CO: 0
- N#CC[C@@H]1CC[C@@H]1CO: 6

### C6H15N3O (±0.8 kJ/mol)

- CO[C@@H]1NCNC[C@H]1CN: 0
- CO[C@@H]1NCNC[C@@H]1CN: 1

### C15H17N7O (±4 kJ/mol)

- O=C(N[C@@H]1CCCc2ncncc21)c1nnnc2c1NCCC2: 0
- CC[C@@H](/N=N/c1ncc[nH]1)Oc1ccccc1Cc1ncn[nH]1: 64
- NNc1cc([C@@H](O)c2nc[nH]n2)c(CCc2ccccc2)nn1: 140
- C[C@@H](c1cnnc(N(C)c2occ(N)c2N)c1)c1cccnn1: 220